Conformers (computed, gas phase, atoms numbered as in the SMILES, hydrogens last, ±0.004 eV):

**C#Cc1ccc(C=C)s1**

conformer: shape, ΔE (eV)
1: C5-C6-C7-C8 -179°, 0.000
2: C5-C6-C7-C8 0°, 0.050

**C#Cc1ccc(CC(=O)O)s1**

1: C5-C6-C7-C8 -99°; C6-C7-C8-O9 2°; C7-C8-O10-H17 -180°, 0.000
2: C5-C6-C7-C8 -87°; C6-C7-C8-O9 -99°; C7-C8-O10-H17 -177°, 0.005
3: C5-C6-C7-C8 89°; C6-C7-C8-O9 163°; C7-C8-O10-H17 4°, 0.116
4: C5-C6-C7-C8 -104°; C6-C7-C8-O9 -1°; C7-C8-O10-H17 0°, 0.233

**C#Cc1ccc(CC=C)s1**

1: C5-C6-C7-C8 -129°; C6-C7-C8-C9 -122°, 0.000
2: C5-C6-C7-C8 -94°; C6-C7-C8-C9 4°, 0.007
3: C5-C6-C7-C8 -78°; C6-C7-C8-C9 120°, 0.026